Computed reaction energies (isolated molecules, 298.15 K, from a machine-learned potential, ±4 kJ/mol):

reaction: type | ΔH (kJ/mol) | Gibbs energy of reaction (kJ/mol) | log10 K
COc1cccc2cc([N+](=O)[O-])[nH]c12 + O[N+](=O)[O-] = COc1ccc([N+](=O)[O-])c2cc([N+](=O)[O-])[nH]c12 + O: nitration of the aromatic ring with nitric acid | -126.8 | -120.6 | 21.1
COc1cccc2cc([N+](=O)[O-])[nH]c12 + ClCl = COc1cccc2c(Cl)c([N+](=O)[O-])[nH]c12 + Cl: chlorination of the aromatic ring | -101.4 | -99.7 | 17.5
CS(=O)(=O)c1cc2cccc(Br)c2[nH]1 + ClCl = CS(=O)(=O)c1cc2c(Cl)ccc(Br)c2[nH]1 + Cl: chlorination of the aromatic ring | -121.4 | -119.4 | 20.9
CS(=O)(=O)c1cc2cccc(Br)c2[nH]1 + ClCl = O=S(=O)(CCl)c1cc2cccc(Br)c2[nH]1 + Cl: chlorination of a saturated carbon | -96.5 | -92.5 | 16.2
CS(=O)(=O)c1cc2cccc(C#N)c2[nH]1 + ClCl = CS(=O)(=O)c1cc2c(Cl)ccc(C#N)c2[nH]1 + Cl: chlorination of the aromatic ring | -121.1 | -119.0 | 20.9
CS(=O)(=O)c1cc2cccc(C#N)c2[nH]1 + ClCl = N#Cc1cccc2cc(S(=O)(=O)CCl)[nH]c12 + Cl: chlorination of a saturated carbon | -95.7 | -92.0 | 16.1
CS(=O)(=O)c1cc2cccc(C(F)(F)F)c2[nH]1 + O[N+](=O)[O-] = CS(=O)(=O)c1cc2cc([N+](=O)[O-])cc(C(F)(F)F)c2[nH]1 + O: nitration of the aromatic ring with nitric acid | -118.4 | -111.8 | 19.6
CS(=O)(=O)c1cc2cccc(C(F)(F)F)c2[nH]1 + ClCl = CS(=O)(=O)c1[nH]c2c(C(F)(F)F)cccc2c1Cl + Cl: chlorination of the aromatic ring | -107.8 | -105.5 | 18.5
CS(=O)(=O)c1cc2cccc(C(N)=O)c2[nH]1 + O[N+](=O)[O-] = CS(=O)(=O)c1cc2c([N+](=O)[O-])ccc(C(N)=O)c2[nH]1 + O: nitration of the aromatic ring with nitric acid | -119.2 | -113.1 | 19.8
CS(=O)(=O)c1cc2cccc(C(N)=O)c2[nH]1 + O = CS(=O)(=O)c1cc2cccc(C(=O)O)c2[nH]1 + N: hydrolysis of the C(=O)-N bond | 2.3 | 3.2 | -0.6
CS(=O)(=O)c1cc2cccc(C=O)c2[nH]1 + C#N = CS(=O)(=O)c1cc2cccc(C(O)C#N)c2[nH]1: addition of hydrogen cyanide to the carbonyl group | -25.1 | 20.3 | -3.6
CS(=O)(=O)c1cc2cccc(C=O)c2[nH]1 + OO = CS(=O)(=O)c1cc2cccc(C(=O)O)c2[nH]1 + O: oxidation of the C(=O)-H group with hydrogen peroxide | -363.1 | -357.4 | 62.6
CS(=O)(=O)c1cc2cccc(Cl)c2[nH]1 + ClCl = CS(=O)(=O)c1cc2ccc(Cl)c(Cl)c2[nH]1 + Cl: chlorination of the aromatic ring | -113.5 | -110.8 | 19.4
CS(=O)(=O)c1cc2cccc(Cl)c2[nH]1 + ClCl = O=S(=O)(CCl)c1cc2cccc(Cl)c2[nH]1 + Cl: chlorination of a saturated carbon | -96.5 | -92.8 | 16.3
CS(=O)(=O)c1cc2cccc(F)c2[nH]1 + ClCl = CS(=O)(=O)c1cc2c(Cl)ccc(F)c2[nH]1 + Cl: chlorination of the aromatic ring | -120.5 | -118.2 | 20.7
CS(=O)(=O)c1cc2cccc(F)c2[nH]1 + ClCl = CS(=O)(=O)c1cc2cc(Cl)cc(F)c2[nH]1 + Cl: chlorination of the aromatic ring | -117.4 | -115.1 | 20.2
CS(=O)(=O)c1cc2cccc(N)c2[nH]1 + O[N+](=O)[O-] = CS(=O)(=O)c1cc2c([N+](=O)[O-])ccc(N)c2[nH]1 + O: nitration of the aromatic ring with nitric acid | -131.5 | -124.7 | 21.9
CS(=O)(=O)c1cc2cccc(N)c2[nH]1 + ClCl = Nc1cccc2cc(S(=O)(=O)CCl)[nH]c12 + Cl: chlorination of a saturated carbon | -97.2 | -93.8 | 16.4
CS(=O)(=O)c1cc2cccc(O)c2[nH]1 + ClCl = CS(=O)(=O)c1cc2c(Cl)ccc(O)c2[nH]1 + Cl: chlorination of the aromatic ring | -121.6 | -119.4 | 20.9
CS(=O)(=O)c1cc2cccc(O)c2[nH]1 + O[N+](=O)[O-] = CS(=O)(=O)c1[nH]c2c(O)cccc2c1[N+](=O)[O-] + O: nitration of the aromatic ring with nitric acid | -111.7 | -103.3 | 18.1
CS(=O)(=O)c1cc2cccc([N+](=O)[O-])c2[nH]1 + ClCl = CS(=O)(=O)c1cc2cc(Cl)cc([N+](=O)[O-])c2[nH]1 + Cl: chlorination of the aromatic ring | -114.0 | -111.8 | 19.6
CS(=O)(=O)c1cc2cccc([N+](=O)[O-])c2[nH]1 + 3 [H][H] = CS(=O)(=O)c1cc2cccc(N)c2[nH]1 + 2 O: reduction of the nitro group with hydrogen | -448.7 | -436.7 | 76.5
CS(=O)(=O)c1cccc2cc(C#N)[nH]c12 + O[N+](=O)[O-] = CS(=O)(=O)c1c([N+](=O)[O-])ccc2cc(C#N)[nH]c12 + O: nitration of the aromatic ring with nitric acid | -93.1 | -86.0 | 15.1
CS(=O)(=O)c1cccc2cc(C#N)[nH]c12 + C = C#N + Cc1cc2cccc(S(C)(=O)=O)c2[nH]1: exchange of groups with methane | 19.7 | 16.8 | -3.0